Conformers, calculated (isolated molecules, atoms numbered as in the SMILES, hydrogens last, ±0.1 kcal/mol)

C#CC[C@H](F)CSC

conformer: shape, ΔE (kcal/mol)
1: C2-C3-C4-F5 -175°; C3-C4-C6-S7 55°; C4-C6-S7-C8 80°, 0.00
2: C2-C3-C4-F5 -174°; C3-C4-C6-S7 -173°; C4-C6-S7-C8 -78°, 0.36
3: C2-C3-C4-F5 65°; C3-C4-C6-S7 -67°; C4-C6-S7-C8 96°, 0.65
4: C2-C3-C4-F5 66°; C3-C4-C6-S7 -67°; C4-C6-S7-C8 -78°, 0.76
5: C2-C3-C4-F5 -66°; C3-C4-C6-S7 -70°; C4-C6-S7-C8 -75°, 1.10

CC(=O)n1ccc(C(C)C)n1

1: C1-C2-N4-C5 180°; C6-C7-C8-C9 -62°, 0.00
2: C1-C2-N4-C5 -180°; C6-C7-C8-C9 -117°, 0.48
3: C1-C2-N4-C5 0°; C6-C7-C8-C9 -62°, 5.82
4: C1-C2-N4-C5 0°; C6-C7-C8-C9 -119°, 6.19

O=C(Nc1ccncc1)N[C@H]1OC[C@]2(F)CC[C@]23CC[C@H]13

1: O1-C2-N3-C4 -4°; C2-N3-C4-C5 -14°; O1-C2-N10-C11 176°; C2-N10-C11-O12 62°; hydrogen bond N3-H···O12 2.09 Å, 0.00
2: O1-C2-N3-C4 0°; C2-N3-C4-C5 1°; O1-C2-N10-C11 15°; C2-N10-C11-O12 81°, 0.97
3: O1-C2-N3-C4 0°; C2-N3-C4-C5 -8°; O1-C2-N10-C11 13°; C2-N10-C11-O12 78°, 0.97
4: O1-C2-N3-C4 -180°; C2-N3-C4-C5 -144°; O1-C2-N10-C11 5°; C2-N10-C11-O12 94°, 2.27
5: O1-C2-N3-C4 178°; C2-N3-C4-C5 -36°; O1-C2-N10-C11 10°; C2-N10-C11-O12 84°, 2.31

NCC(=O)Nc1cccc(S(=O)(=O)[C@H]2CCCS2)c1Cl

1: H21-N1-C2-C3 91°; N1-C2-C3-O4 -168°; C2-C3-N5-C6 179°; C3-N5-C6-C7 2°; C9-C10-S11-O12 133°; hydrogen bond N5-H···N1 2.08 Å, 0.00
2: H21-N1-C2-C3 148°; N1-C2-C3-O4 168°; C2-C3-N5-C6 -178°; C3-N5-C6-C7 1°; C9-C10-S11-O12 133°; hydrogen bond N5-H···N1 2.08 Å, 0.08
3: H21-N1-C2-C3 -93°; N1-C2-C3-O4 169°; C2-C3-N5-C6 -179°; C3-N5-C6-C7 1°; C9-C10-S11-O12 -153°; hydrogen bond N5-H···N1 2.08 Å, 2.20
4: H21-N1-C2-C3 91°; N1-C2-C3-O4 -167°; C2-C3-N5-C6 177°; C3-N5-C6-C7 0°; C9-C10-S11-O12 -153°; hydrogen bond N5-H···N1 2.09 Å, 2.58
5: H21-N1-C2-C3 -34°; N1-C2-C3-O4 27°; C2-C3-N5-C6 -176°; C3-N5-C6-C7 -3°; C9-C10-S11-O12 -133°, 2.65

FC(F)(F)CSCCCl

1: F1-C2-C5-S6 -175°; C2-C5-S6-C7 -76°; C5-S6-C7-C8 104°; S6-C7-C8-Cl9 177°, 0.00
2: F1-C2-C5-S6 180°; C2-C5-S6-C7 85°; C5-S6-C7-C8 95°; S6-C7-C8-Cl9 -69°, 0.00
3: F1-C2-C5-S6 -180°; C2-C5-S6-C7 -78°; C5-S6-C7-C8 -161°; S6-C7-C8-Cl9 -177°, 0.57
4: F1-C2-C5-S6 -58°; C2-C5-S6-C7 -77°; C5-S6-C7-C8 108°; S6-C7-C8-Cl9 65°, 1.02
5: F1-C2-C5-S6 -60°; C2-C5-S6-C7 177°; C5-S6-C7-C8 78°; S6-C7-C8-Cl9 -179°, 1.63

CC(=O)ONC(=S)NN

1: C1-C2-O4-N5 176°; C2-O4-N5-C6 122°; O4-N5-C6-S7 -162°; N5-C6-N8-N9 173°; C6-N8-N9-H15 62°; hydrogen bond N5-H···O3 2.04 Å, 0.00
2: C1-C2-O4-N5 180°; C2-O4-N5-C6 119°; O4-N5-C6-S7 -161°; N5-C6-N8-N9 173°; C6-N8-N9-H15 -51°; hydrogen bond N5-H···O3 2.04 Å, 0.01
3: C1-C2-O4-N5 178°; C2-O4-N5-C6 122°; O4-N5-C6-S7 -162°; N5-C6-N8-N9 174°; C6-N8-N9-H15 60°; hydrogen bond N5-H···O3 2.03 Å, 0.06
4: C1-C2-O4-N5 166°; C2-O4-N5-C6 96°; O4-N5-C6-S7 134°; N5-C6-N8-N9 -172°; C6-N8-N9-H15 31°; hydrogen bond N8-H···O3 2.01 Å, 1.33
5: C1-C2-O4-N5 -2°; C2-O4-N5-C6 -120°; O4-N5-C6-S7 -161°; N5-C6-N8-N9 -179°; C6-N8-N9-H15 41°, 2.80